# Calculated geometry (isolated molecules, Å, at the energy minimum)

## NCO[C@@H]1CCC[C@@H](NC(=O)c2ncnc(NO)n2)C1, C11H18N6O3

38
C11H18N6O3
N 4.716 2.532 0.820
C 3.400 2.824 1.284
O 2.440 1.951 0.699
C 1.094 2.375 0.860
C 0.630 2.308 2.314
C 0.650 0.876 2.835
C -0.205 -0.030 1.955
C 0.271 0.029 0.506
N -0.540 -0.807 -0.359
C -0.371 -2.143 -0.411
O 0.450 -2.767 0.232
C -1.315 -2.829 -1.387
N -1.141 -4.130 -1.585
C -1.993 -4.657 -2.467
N -2.944 -4.013 -3.127
C -3.022 -2.712 -2.825
N -4.064 -2.044 -3.423
O -3.887 -0.667 -3.589
N -2.243 -2.063 -1.966
C 0.255 1.459 -0.017
H 4.750 2.586 -0.189
H 4.983 1.594 1.084
H 3.385 2.725 2.371
H 3.144 3.856 1.023
H 1.005 3.407 0.498
H -0.390 2.702 2.357
H 1.242 2.961 2.937
H 0.292 0.846 3.865
H 1.677 0.506 2.841
H -0.167 -1.062 2.300
H -1.250 0.296 1.992
H 1.290 -0.358 0.462
H -1.277 -0.416 -0.923
H -1.892 -5.715 -2.671
H -4.354 -2.466 -4.293
H -4.480 -0.277 -2.942
H -0.775 1.831 -0.025
H 0.635 1.489 -1.038

Rotational constants (GHz): 0.682, 0.135, 0.128

## NCO[C@@H]1CCC[C@H](NC(=O)c2ncnc(NO)n2)C1, C11H18N6O3

38
C11H18N6O3
N 1.318 4.264 -4.290
C 1.930 3.290 -3.448
O 0.960 2.412 -2.884
C 1.484 1.538 -1.899
C 2.321 0.413 -2.495
C 2.757 -0.573 -1.415
C 1.556 -1.134 -0.664
C 0.735 0.002 -0.061
N -0.429 -0.492 0.648
C -0.332 -1.006 1.889
O 0.699 -1.101 2.526
C -1.669 -1.461 2.453
N -2.750 -1.313 1.663
C -3.890 -1.695 2.222
N -4.032 -2.201 3.442
C -2.877 -2.318 4.113
N -2.939 -2.892 5.327
O -4.194 -3.030 5.917
N -1.662 -1.951 3.674
C 0.294 0.984 -1.135
H 0.848 3.815 -5.063
H 0.624 4.787 -3.774
H 2.652 2.724 -4.039
H 2.461 3.796 -2.636
H 2.112 2.117 -1.205
H 3.195 0.819 -3.006
H 1.712 -0.099 -3.245
H 3.421 -0.069 -0.706
H 3.335 -1.384 -1.859
H 1.868 -1.811 0.130
H 0.917 -1.696 -1.353
H 1.357 0.516 0.677
H -1.343 -0.484 0.223
H -4.792 -1.583 1.635
H -2.224 -2.665 5.999
H -4.793 -2.805 5.184
H -0.363 0.478 -1.850
H -0.267 1.808 -0.694

Rotational constants (GHz): 0.981, 0.107, 0.100

## NCO[C@@H]1CCCC[C@@]1(C[N+](=O)[O-])NO, C8H17N3O4

32
C8H17N3O4
N 2.457 -2.529 -1.351
C 1.213 -2.295 -0.702
O 0.890 -0.901 -0.682
C -0.257 -0.610 0.105
C -1.536 -0.754 -0.715
C -1.551 0.211 -1.895
C -1.379 1.652 -1.428
C -0.126 1.812 -0.566
C -0.085 0.833 0.615
C 1.271 1.037 1.295
N 1.431 0.205 2.523
O 1.202 0.733 3.604
O 1.775 -0.958 2.376
N -1.137 1.252 1.546
O -1.424 0.194 2.474
H 2.437 -2.198 -2.305
H 3.205 -2.055 -0.866
H 0.429 -2.842 -1.230
H 1.269 -2.650 0.329
H -0.291 -1.284 0.963
H -1.617 -1.784 -1.063
H -2.397 -0.583 -0.063
H -2.479 0.104 -2.458
H -0.731 -0.046 -2.569
H -1.304 2.322 -2.285
H -2.268 1.971 -0.877
H -0.051 2.830 -0.181
H 0.753 1.620 -1.183
H 2.069 0.738 0.625
H 1.362 2.068 1.620
H -2.003 1.341 1.031
H -1.129 0.564 3.311

Rotational constants (GHz): 0.691, 0.595, 0.396